Calculated geometry (isolated molecules, Å, at the energy minimum)

23
C6H7BN6O3
H 2.3856 1.4159 -0.6648
O 1.6286 0.2255 -3.1740
O 1.6087 0.9734 1.5925
C -0.3881 -2.1245 0.0574
N -2.8972 1.1608 2.3531
H 1.4584 0.6662 2.4909
H -2.3806 1.8326 0.3966
H 1.5073 2.3659 -1.8786
N 0.1378 -0.9381 -0.1029
B 0.4481 1.2282 0.9520
N -2.0837 0.7100 3.3512
C 0.2390 -2.0635 -2.0542
O 0.3706 1.7575 -0.2942
H -0.8091 -2.5099 0.9695
C 1.4371 1.5237 -1.1962
H 0.4008 -2.3883 -3.0646
H -0.6976 -3.7737 -1.2283
C -2.0941 1.4517 1.3590
N -0.8227 1.2043 1.7130
N -0.8531 0.7312 2.9800
C 1.2162 0.2740 -2.0331
N -0.3494 -2.8410 -1.1001
C 0.5372 -0.8818 -1.4241

Structure: O=C(COB(O)n1cnnn1)c1c[nH]cn1